Conformers, computed (gas phase, atoms numbered as in the SMILES, hydrogens last, ±0.1 kcal/mol):

OB(O)[SiH2]Cc1ccc(F)cc1

conformer  shape                                                                                          energy above the lowest (kcal/mol)
1          H13-O1-B2-O3 178°; O1-B2-O3-H14 0°; O1-B2-Si4-C5 137°; B2-Si4-C5-C6 -62°; Si4-C5-C6-C7 87°     0.00
2          H13-O1-B2-O3 179°; O1-B2-O3-H14 -178°; O1-B2-Si4-C5 33°; B2-Si4-C5-C6 -54°; Si4-C5-C6-C7 104°  1.02
3          H13-O1-B2-O3 0°; O1-B2-O3-H14 0°; O1-B2-Si4-C5 -174°; B2-Si4-C5-C6 -178°; Si4-C5-C6-C7 89°     4.12

OB(O)[SiH2]Cc1cccs1

conformer  shape                                                                                         energy above the lowest (kcal/mol)
1          H11-O1-B2-O3 180°; O1-B2-O3-H12 -1°; O1-B2-Si4-C5 -16°; B2-Si4-C5-C6 53°; Si4-C5-C6-C7 63°    0.00
2          H11-O1-B2-O3 -2°; O1-B2-O3-H12 178°; O1-B2-Si4-C5 -59°; B2-Si4-C5-C6 -60°; Si4-C5-C6-C7 -94°  1.48
3          H11-O1-B2-O3 1°; O1-B2-O3-H12 -2°; O1-B2-Si4-C5 132°; B2-Si4-C5-C6 -64°; Si4-C5-C6-C7 -89°    4.74
4          H11-O1-B2-O3 -1°; O1-B2-O3-H12 0°; O1-B2-Si4-C5 14°; B2-Si4-C5-C6 -174°; Si4-C5-C6-C7 104°    5.51